# Acidities (calculated, gas phase, 298.15 K, ±0.03 eV)

## C=Cc1cccc(CC[N+](=O)[O-])c1

{"ion_formed": "C=Cc1cccc(C[CH-][N+](=O)[O-])c1", "atom": "C", "deprotonation_enthalpy_ev": 15.200}

## CC(=O)CCc1cccc(Br)c1

{"ion_formed": "CC(=O)[CH-]Cc1cccc(Br)c1", "atom": "C", "deprotonation_enthalpy_ev": 15.478}
{"ion_formed": "[CH2-]C(=O)CCc1cccc(Br)c1", "atom": "C", "deprotonation_enthalpy_ev": 15.597}

## CC(=O)CCc1cccc(C(C)(C)C)c1

{"ion_formed": "CC(=O)[CH-]Cc1cccc(C(C)(C)C)c1", "atom": "C", "deprotonation_enthalpy_ev": 15.627}
{"ion_formed": "[CH2-]C(=O)CCc1cccc(C(C)(C)C)c1", "atom": "C", "deprotonation_enthalpy_ev": 15.669}

## CC(=O)CCc1cccc(C(C)=O)c1

{"ion_formed": "CC(=O)[CH-]Cc1cccc(C(C)=O)c1", "atom": "C", "deprotonation_enthalpy_ev": 15.379}
{"ion_formed": "[CH2-]C(=O)CCc1cccc(C(C)=O)c1", "atom": "C", "deprotonation_enthalpy_ev": 15.456}
{"ion_formed": "[CH2-]C(=O)c1cccc(CCC(C)=O)c1", "atom": "C", "deprotonation_enthalpy_ev": 15.591}

## CC(=O)CCc1cccc(C(C)C)c1

{"ion_formed": "CC(=O)[CH-]Cc1cccc(C(C)C)c1", "atom": "C", "deprotonation_enthalpy_ev": 15.620}
{"ion_formed": "[CH2-]C(=O)CCc1cccc(C(C)C)c1", "atom": "C", "deprotonation_enthalpy_ev": 15.686}

## CC(=O)CCc1cccc(C(F)(F)F)c1

{"ion_formed": "CC(=O)[CH-]Cc1cccc(C(F)(F)F)c1", "atom": "C", "deprotonation_enthalpy_ev": 15.416}
{"ion_formed": "[CH2-]C(=O)CCc1cccc(C(F)(F)F)c1", "atom": "C", "deprotonation_enthalpy_ev": 15.531}

## CC(=O)CCc1cccc(C(N)=O)c1

{"ion_formed": "CC(=O)CCc1cccc(C([NH-])=O)c1", "atom": "N", "deprotonation_enthalpy_ev": 15.248}
{"ion_formed": "CC(=O)[CH-]Cc1cccc(C(N)=O)c1", "atom": "C", "deprotonation_enthalpy_ev": 15.251}
{"ion_formed": "[CH2-]C(=O)CCc1cccc(C(N)=O)c1", "atom": "C", "deprotonation_enthalpy_ev": 15.329}